# Computed bond strengths (gas phase, 298.15 K, ±1.9 kJ/mol)

## NC1CCC1=O

bond: radicals formed | bond dissociation enthalpy (kJ/mol)
- C-H: NC1[CH]CC1=O + hydrogen atom ([H]) | 425.2
- N-H: [NH]C1CCC1=O + hydrogen atom ([H]) | 415.2
- C-H: NC1C[CH]C1=O + hydrogen atom ([H]) | 394.0
- C-N: amino radical ([NH2]) + O=C1[CH]CC1 | 337.1
- C-H: N[C]1CCC1=O + hydrogen atom ([H]) | 324.2

## O=C(O)CC1CCC1=O

- O-H: [O]C(=O)CC1CCC1=O + hydrogen atom ([H]) | 462.0
- C-O: O=[C]CC1CCC1=O + hydroxyl radical ([OH]) | 460.2
- C-H: O=C(O)CC1[CH]CC1=O + hydrogen atom ([H]) | 424.9
- C-H: O=C(O)CC1C[CH]C1=O + hydrogen atom ([H]) | 393.5
- C-H: O=C(O)[CH]C1CCC1=O + hydrogen atom ([H]) | 392.3
- C-C: O=[C]O + [CH2]C1CCC1=O | 387.6
- C-H: O=C(O)C[C]1CCC1=O + hydrogen atom ([H]) | 382.2
- C-C: [CH2]C(=O)O + O=C1[CH]CC1 | 336.5

## O=C1CCC1

- C-H: O=C1C[CH]C1 + hydrogen atom ([H]) | 421.6
- C-H: O=C1[CH]CC1 + hydrogen atom ([H]) | 391.2

## O=C1CCC1C(F)(F)F

- C-F: O=C1CCC1[C](F)F + fluorine atom ([F]) | 526.9
- C-H: O=C1C[CH]C1C(F)(F)F + hydrogen atom ([H]) | 425.4
- C-H: O=C1CC[C]1C(F)(F)F + hydrogen atom ([H]) | 403.9
- C-H: O=C1[CH]CC1C(F)(F)F + hydrogen atom ([H]) | 391.0
- C-C: O=C1[CH]CC1 + F[C](F)F | 383.3